Computed geometry and vibrations of C=C(OC)n1c([N+](=O)[O-])nnc1C(F)(F)O/C=N\O, C7H7F2N5O5 (isolated molecules, Å, at the energy minimum)

26
C=C(OC)n1c([N+](=O)[O-])nnc1C(F)(F)O/C=N\O C7H7F2N5O5
C 1.5550 1.4449 2.2877
N -2.8501 1.0554 0.7954
N -2.7364 -0.8397 -2.1977
H 1.5993 -1.6145 -2.3955
C 0.3352 -1.8776 0.0606
N -1.3555 -0.2014 -0.2438
N -3.4245 0.5867 -0.3586
H 1.3069 1.5283 3.3334
F -1.1252 1.8305 2.7348
O -3.7693 -0.6055 -2.7892
H 2.0203 0.0619 -2.8288
H 1.2931 -2.3147 -0.1622
C -1.6309 0.5862 0.8352
C -2.5203 -0.1366 -0.9482
H 2.4458 -0.5647 -1.2163
H 3.8551 1.6263 0.4430
C 1.7152 -0.5963 -2.0241
F -0.5099 -0.2307 2.7272
N 2.7617 1.5860 1.9318
C -0.6569 0.8625 1.9417
C -0.1041 -0.8043 -0.5883
O 2.9193 1.4414 0.5521
O 0.4647 -0.0957 -1.5671
H -0.2800 -2.3211 0.8246
O -1.8556 -1.6178 -2.5400
O 0.5468 1.2107 1.3922

Frequencies (harmonic, cm-1): 22, 32, 52, 56, 70, 74, 101, 122, 138, 150, 188, 218, 253, 257, 274, 285, 319, 350, 381, 414, 446, 467, 500, 538, 552, 574, 596, 652, 698, 711, 727, 739, 754, 775, 834, 849, 852, 884, 934, 949, 996, 1075, 1083, 1105, 1146, 1164, 1187, 1214, 1233, 1260, 1338, 1359, 1372, 1410, 1413, 1432, 1484, 1494, 1504, 1516, 1530, 1563, 1619, 1728, 1740, 3039, 3118, 3178, 3198, 3247, 3298, 3835
Zero-point energy: 106.7 kcal/mol
Entropy at 298.15 K (vibrations below 60 cm^-1 counted as 60): 573.8 J/(mol K)
Rotational constants (GHz): 0.598, 0.309, 0.231